**Conformers, computed (isolated molecules, atoms numbered as in the SMILES, hydrogens last, machine-learned potential, ±0.4 kJ/mol)**

CC(=O)Nc1ccnc(C(F)(F)F)c1:

conformer,shape,relative energy (kJ/mol)
1,C1-C2-N4-C5 -178°; C2-N4-C5-C6 1°; N8-C9-C10-F11 -180°,0.0
2,C1-C2-N4-C5 178°; C2-N4-C5-C6 -179°; N8-C9-C10-F11 -122°,5.7
3,C1-C2-N4-C5 1°; C2-N4-C5-C6 175°; N8-C9-C10-F11 -59°,16.1
4,C1-C2-N4-C5 -1°; C2-N4-C5-C6 6°; N8-C9-C10-F11 -60°,16.9

CC(=O)Nc1ccnc(C(N)=O)c1:

conformer,shape,relative energy (kJ/mol)
1,C1-C2-N4-C5 -178°; C2-N4-C5-C6 -2°; N8-C9-C10-N11 0°; C9-C10-N11-H20 -1°,0.0
2,C1-C2-N4-C5 178°; C2-N4-C5-C6 -179°; N8-C9-C10-N11 0°; C9-C10-N11-H20 0°,9.3
3,C1-C2-N4-C5 0°; C2-N4-C5-C6 180°; N8-C9-C10-N11 0°; C9-C10-N11-H20 180°,15.2
4,C1-C2-N4-C5 0°; C2-N4-C5-C6 1°; N8-C9-C10-N11 -1°; C9-C10-N11-H20 1°,17.8

CC(=O)Nc1ccnc(C=O)c1:

conformer,shape,relative energy (kJ/mol)
1,C1-C2-N4-C5 -178°; C2-N4-C5-C6 -1°; N8-C9-C10-O11 180°,0.0
2,C1-C2-N4-C5 -178°; C2-N4-C5-C6 179°; N8-C9-C10-O11 -180°,6.1
3,C1-C2-N4-C5 -1°; C2-N4-C5-C6 -180°; N8-C9-C10-O11 -180°,15.4
4,C1-C2-N4-C5 -1°; C2-N4-C5-C6 1°; N8-C9-C10-O11 180°,17.7
5,C1-C2-N4-C5 178°; C2-N4-C5-C6 -179°; N8-C9-C10-O11 -1°,20.3

CC(=O)Nc1ccnc(Cl)c1:

conformer,shape,relative energy (kJ/mol)
1,C1-C2-N4-C5 -177°; C2-N4-C5-C6 -1°,0.0
2,C1-C2-N4-C5 179°; C2-N4-C5-C6 -180°,1.0
3,C1-C2-N4-C5 0°; C2-N4-C5-C6 180°,14.7
4,C1-C2-N4-C5 -1°; C2-N4-C5-C6 1°,15.7

CC(=O)Nc1ccnc(S(C)(=O)=O)c1:

conformer,shape,relative energy (kJ/mol)
1,C1-C2-N4-C5 177°; C2-N4-C5-C6 0°; N8-C9-S10-C11 45°,0.0
2,C1-C2-N4-C5 -178°; C2-N4-C5-C6 -1°; N8-C9-S10-C11 2°,3.8
3,C1-C2-N4-C5 179°; C2-N4-C5-C6 179°; N8-C9-S10-C11 -46°,7.4
4,C1-C2-N4-C5 -178°; C2-N4-C5-C6 178°; N8-C9-S10-C11 1°,10.0

CC(=O)Oc1cc(-c2ccccc2)ccn1:

conformer,shape,relative energy (kJ/mol)
1,C1-C2-O4-C5 -180°; C2-O4-C5-C6 59°; C6-C7-C8-C9 143°,0.0
2,C1-C2-O4-C5 176°; C2-O4-C5-C6 85°; C6-C7-C8-C9 144°,0.7
3,C1-C2-O4-C5 -174°; C2-O4-C5-C6 -102°; C6-C7-C8-C9 -37°,1.2
4,C1-C2-O4-C5 -20°; C2-O4-C5-C6 136°; C6-C7-C8-C9 -144°,11.3